Deprotonation enthalpies (computed, gas phase, 298.15 K, ±1.9 kJ/mol)

CC(=O)c1coc(F)n1:

| ion formed | atom | deprotonation enthalpy (kJ/mol) |
| --- | --- | --- |
| [CH2-]C(=O)c1coc(F)n1 | C | 1495.1 |

NNc1n[nH]c(F)n1:

| ion formed | atom | deprotonation enthalpy (kJ/mol) |
| --- | --- | --- |
| NNc1n[n-]c(F)n1 | N | 1397.8 |
| N[N-]c1n[nH]c(F)n1 | N | 1517.0 |
| [NH-]Nc1n[nH]c(F)n1 | N | 1607.1 |

CC1OCCC1CCO:

| ion formed | atom | deprotonation enthalpy (kJ/mol) |
| --- | --- | --- |
| CC1OCCC1CC[O-] | O | 1554.5 |

C#CCC(=O)NO:

| ion formed | atom | deprotonation enthalpy (kJ/mol) |
| --- | --- | --- |
| C#CCC(=O)[N-]O | N | 1430.1 |
| C#C[CH-]C(=O)NO | C | 1450.9 |
| C#CCC(=O)N[O-] | O | 1471.8 |
| [C-]#CCC(=O)NO | C | 1520.4 |

OCC1CCCC(O)N1:

| ion formed | atom | deprotonation enthalpy (kJ/mol) |
| --- | --- | --- |
| [O-]C1CCCC(CO)N1 | O | 1521.8 |
| [O-]CC1CCCC(O)N1 | O | 1542.8 |
| OCC1CCCC(O)[N-]1 | N | 1546.0 |

C=CC=C(O)CC=C:

| ion formed | atom | deprotonation enthalpy (kJ/mol) |
| --- | --- | --- |
| C=CC=C([O-])CC=C | O | 1442.1 |

C=CC1CC(=O)N(S)C1:

| ion formed | atom | deprotonation enthalpy (kJ/mol) |
| --- | --- | --- |
| C=CC1CC(=O)N([S-])C1 | S | 1421.1 |
| C=CC1[CH-]C(=O)N(S)C1 | C | 1519.9 |

O=C(CO)CC(F)F:

| ion formed | atom | deprotonation enthalpy (kJ/mol) |
| --- | --- | --- |
| O=C([CH-]C(F)F)CO | C | 1428.4 |
| O=C([CH-]O)CC(F)F | C | 1468.9 |
| O=C(C[O-])CC(F)F | O | 1497.5 |

O=S(=O)(CS)NCO:

| ion formed | atom | deprotonation enthalpy (kJ/mol) |
| --- | --- | --- |
| O=S(=O)(C[S-])NCO | S | 1382.6 |
| O=S(=O)(CS)[N-]CO | N | 1414.9 |
| O=S(=O)([CH-]S)NCO | C | 1483.6 |

CNC(=O)NCOC:

| ion formed | atom | deprotonation enthalpy (kJ/mol) |
| --- | --- | --- |
| C[N-]C(=O)NCOC | N | 1496.0 |
| CNC(=O)[N-]COC | N | 1498.4 |

C#CCC1CS1:

| ion formed | atom | deprotonation enthalpy (kJ/mol) |
| --- | --- | --- |
| [C-]#CCC1CS1 | C | 1565.9 |